## Calculated heats of reaction (gas phase, 298.15 K, machine-learned potential, ±3 kJ/mol)

| reaction | type | heat of reaction (kJ/mol) |
| --- | --- | --- |
| CC(=O)CCC(CCO)C(C)(C)C ⇌ C=CC(CCC(C)=O)C(C)(C)C + water (O) | loss of water | 19.3 |
| CC(=O)CCC(CCO)C(C)(C)C + hydrogen cyanide (C#N) ⇌ CC(O)(C#N)CCC(CCO)C(C)(C)C | addition of hydrogen cyanide to the carbonyl group | -44.8 |